Enthalpies of homolysis, computed (isolated molecules, 298.15 K, ±0.4 kcal/mol)

CC1NC(=O)C1CF

| bond | radicals formed | enthalpy of homolysis (kcal/mol) |
| --- | --- | --- |
| C-C | [CH3] + O=C1N[CH]C1CF | 90.7 |
| C-C | CC1[CH]C(=O)N1 + [CH2]F | 92.6 |
| C-H | C[C]1NC(=O)C1CF + [H] | 97.3 |
| C-H | CC1NC(=O)C1[CH]F + [H] | 98.8 |
| C-H | CC1NC(=O)[C]1CF + [H] | 99.9 |
| C-H | [CH2]C1NC(=O)C1CF + [H] | 101.5 |
| N-H | CC1[N]C(=O)C1CF + [H] | 108.9 |
| C-F | [CH2]C1C(=O)NC1C + [F] | 111.8 |

CC1NC(=O)C1F

| bond | radicals formed | enthalpy of homolysis (kcal/mol) |
| --- | --- | --- |
| C-C | [CH3] + O=C1N[CH]C1F | 90.1 |
| C-H | C[C]1NC(=O)C1F + [H] | 97.2 |
| C-H | CC1NC(=O)[C]1F + [H] | 98.9 |
| C-H | [CH2]C1NC(=O)C1F + [H] | 101.5 |
| N-H | CC1[N]C(=O)C1F + [H] | 108.9 |
| C-F | CC1[CH]C(=O)N1 + [F] | 109.9 |

CCC1CC(=O)N1

| bond | radicals formed | enthalpy of homolysis (kcal/mol) |
| --- | --- | --- |
| C-C | [CH2]C + O=C1C[CH]N1 | 89.2 |
| C-C | [CH3] + [CH2]C1CC(=O)N1 | 89.7 |
| C-H | CC[C]1CC(=O)N1 + [H] | 97.3 |
| C-H | C[CH]C1CC(=O)N1 + [H] | 98.7 |
| C-H | CCC1[CH]C(=O)N1 + [H] | 101.0 |
| C-H | [CH2]CC1CC(=O)N1 + [H] | 101.5 |
| N-H | CCC1CC(=O)[N]1 + [H] | 108.5 |

COC(=O)C1CC(=O)N1

| bond | radicals formed | enthalpy of homolysis (kcal/mol) |
| --- | --- | --- |
| C-H | COC(=O)[C]1CC(=O)N1 + [H] | 88.5 |
| C-O | [CH3] + [O]C(=O)C1CC(=O)N1 | 89.3 |
| C-C | CO[C]=O + O=C1C[CH]N1 | 90.7 |
| C-H | [CH2]OC(=O)C1CC(=O)N1 + [H] | 99.9 |
| C-O | C[O] + O=[C]C1CC(=O)N1 | 100.9 |
| C-H | COC(=O)C1[CH]C(=O)N1 + [H] | 101.0 |
| N-H | COC(=O)C1CC(=O)[N]1 + [H] | 109.8 |